# Reaction enthalpies from bond strengths, computed (isolated molecules, 298.15 K, bond dissociation enthalpies in kcal/mol, ±0.5 kcal/mol)

CC(=O)NCCC(C)C(N)=O + O (water) -> CC(=O)NCCC(C)C(=O)O + N (ammonia); broken C-N in CC(=O)NCCC(C)C(N)=O 102.2, O-H in O (water) 118.6; formed C-O in CC(=O)NCCC(C)C(=O)O 109.2, N-H in N (ammonia) 107.2; ΔH 220.8 - 216.4 = 4.4 kcal/mol

NC(=O)c1cscc1Cl + C (methane) -> CNC(=O)c1cscc1Cl + [H][H] (hydrogen); broken N-H in NC(=O)c1cscc1Cl 113.0, C-H in C (methane) 104.7; formed N-C in CNC(=O)c1cscc1Cl 96.0, H-H in [H][H] (hydrogen) 104.1; ΔH 217.7 - 200.1 = 17.6 kcal/mol